## Computed bond strengths (isolated molecules, 298.15 K, some bonds left out, machine-learned potential, ±0.5 kcal/mol)

### O=C(O)CC1CC1C=CC1CC1

bond	radicals formed	bond dissociation enthalpy (kcal/mol)
C-C	O=[C]O + [CH2]C1CC1C=CC1CC1	90.5
C-H	O=C(O)[CH]C1CC1C=CC1CC1 + hydrogen atom, [H]	91.2
C-H	O=C(O)CC1C[C]1C=CC1CC1 + hydrogen atom, [H]	94.0
C-H	O=C(O)CC1CC1C=C[C]1CC1 + hydrogen atom, [H]	95.9
C-C	[CH2]C(=O)O + [CH]1CC1C=CC1CC1	95.9
C-H	O=C(O)C[C]1CC1C=CC1CC1 + hydrogen atom, [H]	107.0
C-H	O=C(O)CC1CC1[C]=CC1CC1 + hydrogen atom, [H]	107.2
C-H	O=C(O)CC1CC1C=[C]C1CC1 + hydrogen atom, [H]	107.3
C-H	O=C(O)CC1[CH]C1C=CC1CC1 + hydrogen atom, [H]	108.4
C-H	O=C(O)CC1CC1C=CC1[CH]C1 + hydrogen atom, [H]	108.5
O-H	[O]C(=O)CC1CC1C=CC1CC1 + hydrogen atom, [H]	109.1
C-O	O=[C]CC1CC1C=CC1CC1 + hydroxyl radical, [OH]	109.3
C-C	O=C(O)CC1[CH]C1 + [CH]=CC1CC1	111.3
C-C	[CH]=CC1CC1CC(=O)O + [CH]1CC1	112.0

### O=C(O)CC=CC1CC1F

bond	radicals formed	bond dissociation enthalpy (kcal/mol)
C-C	O=[C]O + [CH2]C=CC1CC1F	77.2
C-H	O=C(O)[CH]C=CC1CC1F + hydrogen atom, [H]	80.0
C-H	O=C(O)CC=C[C]1CC1F + hydrogen atom, [H]	96.0
C-C	[CH2]C(=O)O + [CH]=CC1CC1F	97.1
C-H	O=C(O)CC=CC1C[C]1F + hydrogen atom, [H]	106.6
C-H	O=C(O)CC=[C]C1CC1F + hydrogen atom, [H]	107.4
C-H	O=C(O)CC=CC1[CH]C1F + hydrogen atom, [H]	108.8
C-O	O=[C]CC=CC1CC1F + hydroxyl radical, [OH]	109.3
O-H	[O]C(=O)CC=CC1CC1F + hydrogen atom, [H]	109.7
C-H	O=C(O)C[C]=CC1CC1F + hydrogen atom, [H]	110.0
C-C	[CH]=CCC(=O)O + FC1[CH]C1	110.6
C-F	O=C(O)CC=CC1[CH]C1 + fluorine atom, [F]	119.6

### O=CC1CC1C=CCCO

bond	radicals formed	bond dissociation enthalpy (kcal/mol)
C-C	[CH2]C=CC1CC1C=O + [CH2]O	71.7
C-H	O=CC1CC1C=C[CH]CO + hydrogen atom, [H]	86.1
C-H	O=[C]C1CC1C=CCCO + hydrogen atom, [H]	89.2
C-C	formyl radical, [CH]=O + OCCC=CC1[CH]C1	93.9
C-H	O=CC1C[C]1C=CCCO + hydrogen atom, [H]	94.1
C-O	[CH2]CC=CC1CC1C=O + hydroxyl radical, [OH]	95.5
C-H	O=CC1CC1C=CC[CH]O + hydrogen atom, [H]	96.1
C-C	[CH]=CC1CC1C=O + [CH2]CO	102.4
C-H	O=C[C]1CC1C=CCCO + hydrogen atom, [H]	104.6
O-H	[O]CCC=CC1CC1C=O + hydrogen atom, [H]	106.1
C-H	O=CC1CC1C=[C]CCO + hydrogen atom, [H]	107.0
C-H	O=CC1CC1[C]=CCCO + hydrogen atom, [H]	107.5
C-H	O=CC1[CH]C1C=CCCO + hydrogen atom, [H]	110.2
C-C	O=CC1[CH]C1 + [CH]=CCCO	111.3

### O=CC=CC1CC1c1ccc(Cl)cc1

bond	radicals formed	bond dissociation enthalpy (kcal/mol)
C-H	O=[C]C=CC1CC1c1ccc(Cl)cc1 + hydrogen atom, [H]	90.2
C-H	O=CC=C[C]1CC1c1ccc(Cl)cc1 + hydrogen atom, [H]	93.8
C-H	O=CC=CC1C[C]1c1ccc(Cl)cc1 + hydrogen atom, [H]	96.7
C-Cl	O=CC=CC1CC1c1cc[c]cc1 + chlorine atom, [Cl]	97.0
C-C	formyl radical, [CH]=O + [CH]=CC1CC1c1ccc(Cl)cc1	99.2
C-H	O=CC=CC1[CH]C1c1ccc(Cl)cc1 + hydrogen atom, [H]	108.3
C-H	O=CC=[C]C1CC1c1ccc(Cl)cc1 + hydrogen atom, [H]	109.3
C-H	O=CC=CC1CC1c1[c]cc(Cl)cc1 + hydrogen atom, [H]	111.6
C-C	[CH]=CC=O + Clc1ccc(C2[CH]C2)cc1	112.6
C-C	O=CC=CC1[CH]C1 + Clc1cc[c]cc1	113.2
C-H	O=C[C]=CC1CC1c1ccc(Cl)cc1 + hydrogen atom, [H]	113.2
C-H	O=CC=CC1CC1c1c[c]c(Cl)cc1 + hydrogen atom, [H]	114.4

### O=[N+]([O-])C1CC1C=CCc1ccccc1

bond	radicals formed	bond dissociation enthalpy (kcal/mol)
C-N	O=[N+][O-] + [CH]1CC1C=CCc1ccccc1	70.9
C-H	O=[N+]([O-])C1CC1C=C[CH]c1ccccc1 + hydrogen atom, [H]	81.4
C-C	[CH2]C=CC1CC1[N+](=O)[O-] + phenyl radical, [c]1ccccc1	88.4
C-C	[CH]=CC1CC1[N+](=O)[O-] + benzyl radical, [CH2]c1ccccc1	90.8
C-H	O=[N+]([O-])C1C[C]1C=CCc1ccccc1 + hydrogen atom, [H]	96.8
C-H	O=[N+]([O-])C1CC1[C]=CCc1ccccc1 + hydrogen atom, [H]	107.3
C-H	O=[N+]([O-])C1CC1C=[C]Cc1ccccc1 + hydrogen atom, [H]	109.7
C-H	O=[N+]([O-])[C]1CC1C=CCc1ccccc1 + hydrogen atom, [H]	110.6
C-C	O=[N+]([O-])C1[CH]C1 + [CH]=CCc1ccccc1	112.1
C-H	O=[N+]([O-])C1[CH]C1C=CCc1ccccc1 + hydrogen atom, [H]	112.4
C-H	O=[N+]([O-])C1CC1C=CCc1c[c]ccc1 + hydrogen atom, [H]	113.6
C-H	O=[N+]([O-])C1CC1C=CCc1[c]cccc1 + hydrogen atom, [H]	113.7
C-H	O=[N+]([O-])C1CC1C=CCc1cc[c]cc1 + hydrogen atom, [H]	114.0

### O=[N+]([O-])c1ccc(C2CC2C=CS)cc1

bond	radicals formed	bond dissociation enthalpy (kcal/mol)
S-H	O=[N+]([O-])c1ccc(C2CC2C=C[S])cc1 + hydrogen atom, [H]	79.8
C-S	[CH]=CC1CC1c1ccc([N+](=O)[O-])cc1 + sulfanyl radical, [SH]	88.5
C-H	O=[N+]([O-])c1ccc(C2C[C]2C=CS)cc1 + hydrogen atom, [H]	92.8
C-H	O=[N+]([O-])c1ccc([C]2CC2C=CS)cc1 + hydrogen atom, [H]	96.8
C-H	O=[N+]([O-])c1ccc(C2CC2C=[C]S)cc1 + hydrogen atom, [H]	106.2
C-H	O=[N+]([O-])c1ccc(C2CC2[C]=CS)cc1 + hydrogen atom, [H]	106.8
C-H	O=[N+]([O-])c1ccc(C2[CH]C2C=CS)cc1 + hydrogen atom, [H]	110.1
C-C	O=[N+]([O-])c1ccc(C2[CH]C2)cc1 + [CH]=CS	111.2
C-H	O=[N+]([O-])c1c[c]c(C2CC2C=CS)cc1 + hydrogen atom, [H]	112.8
C-C	O=[N+]([O-])c1cc[c]cc1 + SC=CC1[CH]C1	114.5
C-H	O=[N+]([O-])c1[c]cc(C2CC2C=CS)cc1 + hydrogen atom, [H]	116.4

### OB(O)C=CC1CC1C(F)F

bond	radicals formed	bond dissociation enthalpy (kcal/mol)
C-H	OB(O)C=C[C]1CC1C(F)F + hydrogen atom, [H]	94.5
C-C	OB(O)C=CC1[CH]C1 + F[CH]F	104.8
C-H	OB(O)[C]=CC1CC1C(F)F + hydrogen atom, [H]	105.6
C-H	OB(O)C=[C]C1CC1C(F)F + hydrogen atom, [H]	106.6
C-H	OB(O)C=CC1[CH]C1C(F)F + hydrogen atom, [H]	109.4
C-H	OB(O)C=CC1C[C]1C(F)F + hydrogen atom, [H]	109.8
C-C	[CH]=CB(O)O + FC(F)C1[CH]C1	109.9
O-H	[O]B(O)C=CC1CC1C(F)F + hydrogen atom, [H]	115.5
C-B	O[B]O + [CH]=CC1CC1C(F)F	117.8
C-F	OB(O)C=CC1CC1[CH]F + fluorine atom, [F]	120.4
B-O	hydroxyl radical, [OH] + O[B]C=CC1CC1C(F)F	149.2